# Bonds broken and formed (computed, isolated molecules, 298.15 K, bond dissociation enthalpies in kJ/mol, ±2 kJ/mol)

CC(CO)CC(C)(C)C + hydrogen bromide (Br) -> CC(CO)CBr + isobutane (CC(C)C)
Broken: C-C in CC(CO)CC(C)(C)C 351.4, Br-H in hydrogen bromide (Br) 364.7
Formed: C-Br in CC(CO)CBr 301.8, C-H in isobutane (CC(C)C) 404.9
ΔH = 716.1 - 706.7 = 9.4 kJ/mol